Computed geometry (isolated molecules, Å, at the energy minimum)

C[S@@](=O)\C=C/C=C/C=C/OC(F)(F)F, C8H9F3O2S

23
C[S@@](=O)\C=C/C=C/C=C/OC(F)(F)F
C 0.450 0.613 -0.444
C 0.357 -0.348 0.497
H -1.543 -1.600 3.966
C -0.130 0.494 -1.761
F 0.903 2.476 -5.045
F -0.857 3.477 -4.344
H 1.486 -0.769 3.755
C -0.823 -2.355 4.271
C 0.963 -0.172 1.799
O -0.559 -2.913 1.709
C 0.958 -1.021 2.842
H -0.174 -1.267 0.297
S 0.294 -2.660 2.892
C -0.027 1.468 -2.666
O -0.612 1.309 -3.909
C -0.395 2.307 -4.787
H -1.321 -3.299 4.479
H 1.491 0.765 1.950
H 0.984 1.531 -0.216
F -1.014 2.005 -5.908
H -0.253 -2.031 5.139
H -0.666 -0.411 -2.016
H 0.486 2.403 -2.498

Rotational constants (GHz): 2.212, 0.138, 0.135

COC(=O)[C@@H](C)N=O, C4H7NO3

15
COC(=O)[C@@H](C)N=O
O 0.150 -2.301 -1.701
H 2.099 0.706 1.969
C -1.192 0.587 -1.785
C -0.609 -0.379 -0.775
O 0.067 1.530 0.547
H -1.896 1.253 -1.293
H -0.403 1.193 -2.225
C 1.318 0.036 2.318
H -1.704 0.038 -2.573
H -1.344 -1.088 -0.392
H 0.620 0.591 2.938
C 0.055 0.340 0.381
H 1.741 -0.798 2.865
O 0.633 -0.545 1.201
N 0.466 -1.162 -1.476

Rotational constants (GHz): 3.228, 1.560, 1.114

N[C@@H]1CCC[C@@H]2c3ccccc3SC[C@H]12, C13H17NS

32
N[C@@H]1CCC[C@@H]2c3ccccc3SC[C@H]12
H -4.132 -0.114 1.421
C 1.313 -0.549 -0.662
C -1.153 -0.393 -0.063
C -1.398 0.604 -1.188
C 2.592 -0.976 -0.291
H 4.571 -1.532 -0.901
H 0.510 1.824 0.481
C -0.415 1.192 2.327
H 1.859 -0.389 -4.012
C 3.595 -1.196 -1.221
H -2.450 0.614 -1.464
H 1.593 0.972 1.555
H -2.077 1.947 1.164
H -0.251 0.417 3.082
C 0.568 0.986 1.180
H -2.548 1.205 2.682
H -1.329 -1.393 -0.475
H -0.230 2.150 2.814
N -3.495 -0.244 0.645
C 1.058 -0.339 -2.022
C 3.328 -0.984 -2.572
S -0.502 0.142 -2.681
C -2.113 -0.197 1.117
H -3.701 -1.153 0.248
H 0.424 -1.138 1.156
C -1.858 1.117 1.840
C 2.071 -0.558 -2.965
H -1.892 -1.007 1.828
H 4.096 -1.148 -3.315
C 0.294 -0.326 0.431
H -1.118 1.616 -0.901
H 2.791 -1.147 0.761

Rotational constants (GHz): 1.025, 0.405, 0.320

N[C@@H]1CCC[C@H]2c3ccccc3SC[C@@H]12, C13H17NS

32
N[C@@H]1CCC[C@H]2c3ccccc3SC[C@@H]12
H 1.130 2.592 1.782
S 1.789 1.986 -0.386
C 0.467 -0.692 0.910
C 1.330 1.627 1.320
C -0.745 -1.600 1.152
H 2.309 -0.888 -4.196
C -1.999 -1.071 0.466
C -2.303 0.349 0.929
H -2.542 0.352 1.997
C 0.976 -0.706 -0.528
C 2.044 0.328 -2.456
H 2.178 1.175 1.833
H -2.359 2.868 0.944
C 0.118 0.715 1.408
H -0.912 1.291 -0.381
C 1.373 -1.966 -2.584
H -0.918 -1.631 2.231
N -1.420 2.605 1.217
H 1.295 -2.897 -3.127
H -0.805 3.289 0.793
H -2.845 -1.725 0.679
C 0.904 -1.884 -1.282
H -0.141 0.637 2.470
H -0.542 -2.626 0.849
H 1.285 -1.061 1.539
H -1.855 -1.078 -0.617
C 1.941 -0.846 -3.181
C -1.116 1.271 0.696
H -3.177 0.741 0.402
H 2.499 1.203 -2.902
H 0.466 -2.766 -0.838
C 1.576 0.407 -1.139

Rotational constants (GHz): 0.810, 0.528, 0.382

N[C@@H]1CCC[C@H]2c3ccccc3SC[C@H]12, C13H17NS

32
N[C@@H]1CCC[C@H]2c3ccccc3SC[C@H]12
C -3.573 0.960 -0.085
H 0.086 -2.021 0.787
H 0.355 2.519 -0.187
H 2.276 -1.270 2.026
C -3.408 -0.876 -1.612
H 2.488 -1.447 -1.011
C 0.660 0.641 0.854
C -1.393 -0.036 -0.512
C 0.111 -0.175 -0.318
H 2.633 2.144 -0.300
H 0.277 0.208 1.784
C 2.189 0.560 0.931
H 2.341 -2.801 0.100
H 0.173 -2.257 -0.947
H 3.799 1.020 -0.238
C 0.180 2.081 0.798
H -3.863 -1.572 -2.302
H -5.257 0.091 -1.077
C -2.039 -0.908 -1.400
S -1.570 2.185 1.193
C 0.541 -1.637 -0.132
H -1.450 -1.635 -1.940
H 3.718 -0.950 1.078
H 0.685 2.693 1.547
N 2.795 1.145 -0.268
H 2.492 1.092 1.843
C -2.187 0.931 0.120
C -4.186 0.056 -0.932
C 2.059 -1.759 -0.057
C 2.626 -0.894 1.061
H -4.159 1.716 0.421
H 0.601 0.196 -1.225

Rotational constants (GHz): 0.971, 0.420, 0.318

CCOc1cc2ncoc2cc1C(F)(F)F, C10H8F3NO2

24
CCOc1cc2ncoc2cc1C(F)(F)F
F 2.142 2.861 -0.856
H -1.095 -1.614 0.808
C -0.037 0.008 -0.167
C 1.133 0.491 2.260
N 0.080 -1.174 3.364
C -1.500 -1.159 -1.628
O -0.544 -0.127 -1.412
C 1.500 1.319 1.217
H -2.633 -1.872 -3.294
C 0.876 -0.513 4.130
H -2.359 -0.125 -3.299
O 1.561 0.515 3.562
H -1.044 -1.225 -3.722
H 2.210 2.122 1.334
H -1.050 -2.126 -1.390
H 1.062 -0.680 5.176
C 0.223 -0.542 2.127
C -1.909 -1.089 -3.077
F 0.186 2.553 -1.690
C 0.899 1.061 -0.005
F 1.794 1.208 -2.184
C -0.387 -0.808 0.902
H -2.357 -1.003 -0.967
C 1.250 1.918 -1.190

Rotational constants (GHz): 0.755, 0.409, 0.279